Electron affinities of radicals, computed (gas phase, 298.15 K, ±1.9 kJ/mol)

| radical | anion | electron affinity (kJ/mol) |
| --- | --- | --- |
| [O]Cc1coc(F)n1 | [O-]Cc1coc(F)n1 | 227.5 |
| [O]Cc1coc(O)n1 | [O-]Cc1coc(O)n1 | 211.0 |
| [O]c1nc(CO)co1 | [O-]c1nc(CO)co1 | 263.9 |
| [O]Cc1coc(S)n1 | [O-]Cc1coc(S)n1 | 218.3 |
| OCc1coc([S])n1 | OCc1coc([S-])n1 | 282.5 |
| [O]Cc1nc(Br)co1 | [O-]Cc1nc(Br)co1 | 240.3 |
| [O]Cc1nc(Cl)co1 | [O-]Cc1nc(Cl)co1 | 239.0 |
| [O]Cc1nc(O)co1 | [O-]Cc1nc(O)co1 | 225.7 |
| [O]c1coc(CO)n1 | [O-]c1coc(CO)n1 | 218.9 |
| [O]Cc1ncco1 | [O-]Cc1ncco1 | 216.6 |
| [O]c1coc(C(F)(F)F)n1 | [O-]c1coc(C(F)(F)F)n1 | 256.2 |
| [O]c1coc(C2CC2)n1 | [O-]c1coc(C2CC2)n1 | 184.9 |
| [O]c1coc(Cc2ccccc2)n1 | [O-]c1coc(Cc2ccccc2)n1 | 197.4 |
| [O]c1coc(O)n1 | [O-]c1coc(O)n1 | 192.0 |
| [O]c1nc(O)co1 | [O-]c1nc(O)co1 | 227.9 |
| [O]c1coc(S)n1 | [O-]c1coc(S)n1 | 208.7 |
| Oc1coc([S])n1 | Oc1coc([S-])n1 | 260.3 |